**Reaction thermochemistry (computed, gas phase, 298.15 K, from a machine-learned potential, ±0.8 kcal/mol)**

reaction: type; heat of reaction (kcal/mol); ΔG (kcal/mol)
N#CC1CCCC(c2ccccc2)N1 + methane, C → hydrogen cyanide, C#N + CC1CCCC(c2ccccc2)N1: exchange of groups with methane; 7.5; 7.1